Vibrations (computed, isolated molecules, harmonic)

**CO[C@H](C)OC(=O)c1nncs1, C6H8N2O3S**

Vibrational wavenumbers, cm⁻¹: 32, 48, 77, 103, 126, 186, 207, 221, 231, 267, 326, 405, 444, 498, 532, 555, 627, 670, 774, 778, 816, 841, 879, 905, 921, 1051, 1059, 1110, 1129, 1154, 1188, 1204, 1253, 1265, 1355, 1393, 1400, 1418, 1437, 1482, 1491, 1498, 1500, 1503, 1523, 1763, 3022, 3050, 3063, 3102, 3152, 3158, 3162, 3244
Zero-point energy: 4.005 eV
Entropy at 298.15 K (vibrations below 60 cm^-1 counted as 60): 457.8 J/(mol K)
Rotational constants (GHz): 1.830, 0.440, 0.389

**CC(=O)[C@]1(S(=O)(=O)c2cnn[nH]2)CN1, C6H8N4O3S**

Vibrational wavenumbers, cm⁻¹: 45, 60, 80, 121, 146, 155, 169, 206, 257, 278, 309, 316, 350, 388, 433, 509, 539, 590, 616, 660, 670, 694, 751, 825, 878, 880, 929, 980, 984, 999, 1046, 1052, 1084, 1090, 1132, 1137, 1184, 1196, 1212, 1259, 1280, 1310, 1366, 1379, 1396, 1413, 1448, 1460, 1473, 1506, 1547, 1760, 3056, 3128, 3130, 3176, 3231, 3292, 3481, 3586
Zero-point energy: 4.316 eV
Entropy at 298.15 K (vibrations below 60 cm^-1 counted as 60): 473.9 J/(mol K)
Rotational constants (GHz): 1.058, 0.537, 0.455

**CCc1cccc(CCO)c1, C10H14O**

Vibrational wavenumbers, cm⁻¹: 29, 40, 86, 131, 161, 214, 256, 294, 324, 357, 409, 435, 474, 526, 545, 644, 722, 728, 791, 807, 864, 880, 916, 922, 966, 993, 1003, 1018, 1049, 1079, 1092, 1094, 1123, 1182, 1188, 1203, 1225, 1270, 1277, 1339, 1346, 1357, 1368, 1387, 1412, 1426, 1476, 1486, 1496, 1504, 1514, 1516, 1527, 1637, 1655, 3010, 3037, 3044, 3045, 3085, 3098, 3106, 3118, 3119, 3156, 3169, 3175, 3197, 3808
Zero-point energy: 5.947 eV
Entropy at 298.15 K (vibrations below 60 cm^-1 counted as 60): 434.9 J/(mol K)
Rotational constants (GHz): 1.808, 0.672, 0.561